Relaxed molecules, calculated positions (Å). Atoms in the order of the SMILES, hydrogens last

atom x y z
C1 0.275 4.170 -0.055
O2 0.152 3.181 0.967
C3 0.948 2.102 0.831
C4 0.649 1.092 1.913
C5 -0.249 0.008 1.367
C6 -1.570 0.306 1.008
C7 -2.383 -0.651 0.430
C8 -1.889 -1.937 0.188
O9 -2.758 -2.800 -0.398
C10 -2.270 -4.098 -0.683
C11 -0.585 -2.253 0.547
C12 0.221 -1.276 1.136
N13 1.756 2.018 -0.142
C14 2.564 0.829 -0.289
C15 2.014 -0.193 -1.282
C16 0.827 0.184 -2.119
O17 2.560 -1.271 -1.370
H18 -0.435 4.947 0.209
H19 0.037 3.742 -1.027
H20 1.288 4.564 -0.086
H21 1.575 0.655 2.284
H22 0.169 1.616 2.737
H23 -1.954 1.303 1.179
H24 -3.403 -0.427 0.150
H25 -3.091 -4.629 -1.153
H26 -1.421 -4.056 -1.368
H27 -1.975 -4.618 0.229
H28 -0.175 -3.234 0.368
H29 1.240 -1.532 1.392
H30 3.538 1.124 -0.684
H31 2.753 0.287 0.641
H32 0.666 -0.577 -2.876
H33 -0.052 0.258 -1.476
H34 0.977 1.164 -2.570

Bonds of each atom but hydrogen, with their lengths:
C1: O2 1.427, H18 1.085, H19 1.088, H20 1.087
O2: C1 1.427, C3 1.348
C3: O2 1.348, C4 1.510, N13 1.268
C4: C3 1.510, C5 1.510, H21 1.089, H22 1.088
C5: C4 1.510, C6 1.401, C12 1.387
C6: C5 1.401, C7 1.382, H23 1.082
C7: C6 1.382, C8 1.399, H24 1.081
C8: C7 1.399, O9 1.358, C11 1.389
O9: C8 1.358, C10 1.416
C10: O9 1.416, H25 1.085, H26 1.092, H27 1.090
C11: C8 1.389, C12 1.397, H28 1.078
C12: C5 1.387, C11 1.397, H29 1.081
N13: C3 1.268, C14 1.445
C14: N13 1.445, C15 1.527, H30 1.092, H31 1.093
C15: C14 1.527, C16 1.501, O17 1.212
C16: C15 1.501, H32 1.085, H33 1.092, H34 1.089
O17: C15 1.212

Double bonds: C3=N13, C15=O17
Aromatic bonds: C5:C6, C5:C12, C6:C7, C7:C8, C8:C11, C11:C12

C3=N13 E: O2 and C14 on opposite sides

SMILES: CO/C(Cc1ccc(OC)cc1)=N/CC(C)=O

---

atom x y z
C1 -1.267 3.574 1.032
C2 -0.835 2.541 0.297
C3 -0.608 1.216 0.835
C4 -0.180 0.171 0.100
C5 0.044 -1.143 0.669
C6 0.447 -2.247 0.015
C7 0.767 -2.348 -1.440
O8 2.112 -2.769 -1.649
H9 -1.428 4.549 0.597
H10 -1.469 3.458 2.089
H11 -0.640 2.682 -0.761
H12 -0.800 1.074 1.893
H13 0.005 0.323 -0.957
H14 -0.138 -1.225 1.735
H15 0.586 -3.160 0.581
H16 0.570 -1.412 -1.963
H17 0.153 -3.119 -1.904
H18 2.681 -2.165 -1.167

Bonds of each atom but hydrogen, with their lengths:
C1: C2 1.339, H9 1.080, H10 1.082
C2: C1 1.339, C3 1.448, H11 1.085
C3: C2 1.448, C4 1.347, H12 1.085
C4: C3 1.347, C5 1.449, H13 1.084
C5: C4 1.449, C6 1.345, H14 1.085
C6: C5 1.345, C7 1.493, H15 1.083
C7: C6 1.493, O8 1.425, H16 1.090, H17 1.089
O8: C7 1.425, H18 0.960

Double bonds: C1=C2, C3=C4, C5=C6

C3=C4 E: C2 and C5 on opposite sides
C5=C6 Z: C4 and C7 on the same side

SMILES: C=C/C=C/C=C\CO

---

atom x y z
C1 -0.860 -1.580 -2.126
O2 -1.625 -0.672 -1.344
C3 -1.070 0.483 -0.909
C4 0.405 0.673 -0.972
Si5 1.225 0.145 0.662
C6 0.750 -1.613 1.076
C7 0.647 1.286 2.010
C8 3.073 0.277 0.421
N9 -1.798 1.371 -0.351
C10 -3.194 1.088 -0.223
Cl11 -3.512 -0.012 1.177
H12 -1.533 -2.399 -2.358
H13 -0.007 -1.964 -1.571
H14 -0.523 -1.115 -3.052
H15 0.594 1.741 -1.079
H16 0.866 0.157 -1.813
H17 -0.335 -1.736 1.080
H18 1.177 -2.334 0.377
H19 1.114 -1.870 2.072
H20 0.887 2.325 1.782
H21 -0.433 1.216 2.134
H22 1.124 1.028 2.957
H23 3.364 1.295 0.161
H24 3.599 0.006 1.337
H25 3.422 -0.386 -0.371
H26 -3.730 1.999 0.009
H27 -3.627 0.590 -1.088

Bonds of each atom but hydrogen, with their lengths:
C1: O2 1.422, H12 1.085, H13 1.088, H14 1.090
O2: C1 1.422, C3 1.353
C3: O2 1.353, C4 1.489, N9 1.277
C4: C3 1.489, Si5 1.903, H15 1.090, H16 1.089
Si5: C4 1.903, C6 1.868, C7 1.858, C8 1.868
C6: Si5 1.868, H17 1.092, H18 1.091, H19 1.091
C7: Si5 1.858, H20 1.090, H21 1.089, H22 1.091
C8: Si5 1.868, H23 1.090, H24 1.090, H25 1.090
N9: C3 1.277, C10 1.430
C10: N9 1.430, Cl11 1.809, H26 1.082, H27 1.088
Cl11: C10 1.809

Double bond: C3=N9

C3=N9 Z: O2 and C10 on the same side

SMILES: CO/C(C[Si](C)(C)C)=N\CCl

---

atom x y z
C1 -3.911 -0.110 -3.021
C2 -3.106 -0.299 -1.979
C3 -2.064 0.680 -1.551
C4 -0.684 0.082 -1.415
O5 -0.477 -1.111 -1.473
C6 0.454 1.063 -1.203
C7 1.498 0.487 -0.267
C8 0.884 0.272 1.108
O9 -0.268 0.625 1.332
N10 1.663 -0.307 2.057
C11 1.082 -0.638 3.344
C12 2.972 -0.864 1.798
H13 -3.845 0.784 -3.628
H14 -4.656 -0.843 -3.297
H15 -3.180 -1.207 -1.396
H16 -2.286 1.088 -0.559
H17 -2.017 1.533 -2.232
H18 0.062 2.004 -0.822
H19 0.898 1.256 -2.183
H20 2.356 1.155 -0.187
H21 1.854 -0.465 -0.659
H22 0.981 -1.720 3.450
H23 1.720 -0.267 4.144
H24 0.103 -0.178 3.410
H25 2.917 -1.936 1.597
H26 3.447 -0.374 0.956
H27 3.600 -0.711 2.675

Bonds of each atom but hydrogen, with their lengths:
C1: C2 1.330, H13 1.083, H14 1.081
C2: C1 1.330, C3 1.492, H15 1.082
C3: C2 1.492, C4 1.510, H16 1.095, H17 1.093
C4: C3 1.510, O5 1.212, C6 1.517
O5: C4 1.212
C6: C4 1.517, C7 1.516, H18 1.088, H19 1.093
C7: C6 1.516, C8 1.521, H20 1.090, H21 1.089
C8: C7 1.521, O9 1.226, N10 1.357
O9: C8 1.226
N10: C8 1.357, C11 1.450, C12 1.446
C11: N10 1.450, H22 1.092, H23 1.088, H24 1.084
C12: N10 1.446, H25 1.092, H26 1.084, H27 1.089

Double bonds: C1=C2, C4=O5, C8=O9

SMILES: C=CCC(=O)CCC(=O)N(C)C

---

atom x y z
C1 -2.404 -0.621 -0.261
C2 -1.021 -0.261 -0.705
O3 -0.786 0.137 -1.829
C4 0.084 -0.436 0.318
C5 1.211 0.578 0.191
N6 2.200 0.350 1.193
O7 1.751 0.619 -1.070
Br8 0.407 2.369 0.634
H9 -2.731 0.120 0.471
H10 -3.085 -0.629 -1.106
H11 -2.401 -1.589 0.240
H12 -0.314 -0.405 1.329
H13 0.515 -1.431 0.157
H14 2.701 -0.499 0.951
H15 2.868 1.109 1.186
H16 1.008 0.590 -1.698

Bonds of each atom but hydrogen, with their lengths:
C1: C2 1.496, H9 1.092, H10 1.085, H11 1.090
C2: C1 1.496, O3 1.215, C4 1.516
O3: C2 1.215
C4: C2 1.516, C5 1.521, H12 1.087, H13 1.096
C5: C4 1.521, N6 1.426, O7 1.372, Br8 2.013
N6: C5 1.426, H14 1.015, H15 1.011
O7: C5 1.372, H16 0.973
Br8: C5 2.013

Double bond: C2=O3

SMILES: CC(=O)C[C@@](N)(O)Br

---

atom x y z
C1 -0.376 -2.921 -1.996
C2 -0.628 -2.612 -0.726
C3 -1.766 -1.745 -0.276
C4 -1.281 -0.501 0.430
C5 -1.556 -0.276 1.774
C6 -1.077 0.868 2.411
C7 -0.319 1.791 1.709
C8 -0.037 1.586 0.356
C9 0.809 2.566 -0.402
S10 2.568 2.484 0.032
C11 2.916 0.802 -0.501
C12 -0.518 0.441 -0.266
H13 -1.013 -2.562 -2.796
H14 0.463 -3.543 -2.270
H15 0.029 -2.981 0.055
H16 -2.371 -1.469 -1.143
H17 -2.411 -2.305 0.405
H18 -2.147 -0.995 2.325
H19 -1.298 1.034 3.456
H20 0.068 2.672 2.206
H21 0.705 2.413 -1.477
H22 0.516 3.591 -0.178
H23 2.310 0.086 0.048
H24 3.967 0.616 -0.293
H25 2.741 0.691 -1.570
H26 -0.293 0.269 -1.313

Bonds of each atom but hydrogen, with their lengths:
C1: C2 1.331, H13 1.084, H14 1.080
C2: C1 1.331, C3 1.500, H15 1.085
C3: C2 1.500, C4 1.510, H16 1.093, H17 1.092
C4: C3 1.510, C5 1.390, C12 1.398
C5: C4 1.390, C6 1.394, H18 1.082
C6: C5 1.394, C7 1.385, H19 1.081
C7: C6 1.385, C8 1.397, H20 1.083
C8: C7 1.397, C9 1.500, C12 1.389
C9: C8 1.500, S10 1.814, H21 1.091, H22 1.089
S10: C9 1.814, C11 1.798
C11: S10 1.798, H23 1.087, H24 1.087, H25 1.089
C12: C4 1.398, C8 1.389, H26 1.085

Double bond: C1=C2
Aromatic bonds: C4:C5, C4:C12, C5:C6, C6:C7, C7:C8, C8:C12

SMILES: C=CCc1cccc(CSC)c1

---

atom x y z
C1 -3.107 -1.227 1.631
N2 -1.679 -0.990 1.572
C3 -0.852 -2.171 1.492
C4 -1.254 0.138 0.927
C5 -0.057 0.331 0.326
C6 0.281 1.620 -0.222
C7 1.419 1.963 -0.853
S8 2.782 0.861 -1.052
C9 2.744 0.834 -2.851
O10 4.010 1.607 -0.683
H11 -3.487 -1.691 0.714
H12 -3.333 -1.880 2.471
H13 -3.624 -0.282 1.779
H14 0.158 -1.939 1.822
H15 -1.265 -2.933 2.149
H16 -0.803 -2.572 0.473
H17 -1.969 0.953 0.949
H18 0.670 -0.467 0.258
H19 -0.473 2.395 -0.116
H20 1.600 2.968 -1.215
H21 2.848 1.856 -3.211
H22 3.589 0.233 -3.179
H23 1.806 0.393 -3.184

Bonds of each atom but hydrogen, with their lengths:
C1: N2 1.449, H11 1.096, H12 1.088, H13 1.087
N2: C1 1.449, C3 1.444, C4 1.367
C3: N2 1.444, H14 1.088, H15 1.088, H16 1.096
C4: N2 1.367, C5 1.353, H17 1.084
C5: C4 1.353, C6 1.441, H18 1.082
C6: C5 1.441, C7 1.346, H19 1.086
C7: C6 1.346, S8 1.764, H20 1.083
S8: C7 1.764, C9 1.800, O10 1.483
C9: S8 1.800, H21 1.089, H22 1.088, H23 1.089
O10: S8 1.483

Double bonds: C4=C5, C6=C7, S8=O10

C4=C5 E: N2 and C6 on opposite sides
C6=C7 Z: C5 and S8 on the same side

SMILES: CN(C)/C=C/C=C\[S@@](C)=O

---

atom x y z
C1 -1.227 0.033 -1.853
O2 -0.871 0.422 -0.538
C3 0.118 -0.365 0.068
N4 -0.291 -1.742 0.139
O5 1.332 -0.281 -0.635
C6 0.245 0.198 1.477
C7 0.784 1.601 1.539
O8 1.438 2.133 0.672
H9 -1.865 -0.852 -1.841
H10 -1.785 0.861 -2.278
H11 -0.341 -0.154 -2.461
H12 -0.364 -2.109 -0.802
H13 0.449 -2.271 0.582
H14 1.620 0.642 -0.565
H15 0.921 -0.431 2.064
H16 -0.729 0.166 1.963
H17 0.569 2.148 2.472

Bonds of each atom but hydrogen, with their lengths:
C1: O2 1.417, H9 1.091, H10 1.085, H11 1.091
O2: C1 1.417, C3 1.402
C3: O2 1.402, N4 1.438, O5 1.405, C6 1.523
N4: C3 1.438, H12 1.013, H13 1.012
O5: C3 1.405, H14 0.969
C6: C3 1.523, C7 1.504, H15 1.094, H16 1.089
C7: C6 1.504, O8 1.209, H17 1.103
O8: C7 1.209

Double bond: C7=O8

SMILES: CO[C@@](N)(O)CC=O